Computed tautomeric equilibria (gas phase, 298.15 K, ±2 kJ/mol):

{"tautomer_a": "OC(=NOC(F)(F)F)NBr", "tautomer_b": "O=C(NBr)NOC(F)(F)F", "delta_h_a_to_b_kj_per_mol": -32, "delta_g_a_to_b_kj_per_mol": -32}
{"tautomer_a": "OC(=NBr)NOC(F)(F)F", "tautomer_b": "O=C(NBr)NOC(F)(F)F", "delta_h_a_to_b_kj_per_mol": -31, "delta_g_a_to_b_kj_per_mol": -32}
{"tautomer_a": "OC(=Nc1ccc(Cl)cc1)NBr", "tautomer_b": "O=C(NBr)Nc1ccc(Cl)cc1", "delta_h_a_to_b_kj_per_mol": -63, "delta_g_a_to_b_kj_per_mol": -63}
{"tautomer_a": "OC(=NBr)Nc1ccc(Cl)cc1", "tautomer_b": "O=C(NBr)Nc1ccc(Cl)cc1", "delta_h_a_to_b_kj_per_mol": -32, "delta_g_a_to_b_kj_per_mol": -33}
{"tautomer_a": "OC(=NC(F)(F)F)NC1CO1", "tautomer_b": "O=C(NC1CO1)NC(F)(F)F", "delta_h_a_to_b_kj_per_mol": -39, "delta_g_a_to_b_kj_per_mol": -40}
{"tautomer_a": "OC(=NC1CO1)NC(F)(F)F", "tautomer_b": "O=C(NC1CO1)NC(F)(F)F", "delta_h_a_to_b_kj_per_mol": -44, "delta_g_a_to_b_kj_per_mol": -46}
{"tautomer_a": "OC(=NCCl)NCc1ccccc1", "tautomer_b": "O=C(NCCl)NCc1ccccc1", "delta_h_a_to_b_kj_per_mol": -61, "delta_g_a_to_b_kj_per_mol": -62}
{"tautomer_a": "OC(=NCc1ccccc1)NCCl", "tautomer_b": "O=C(NCCl)NCc1ccccc1", "delta_h_a_to_b_kj_per_mol": -65, "delta_g_a_to_b_kj_per_mol": -65}
{"tautomer_a": "OC(=NCF)NCc1ccccc1", "tautomer_b": "O=C(NCF)NCc1ccccc1", "delta_h_a_to_b_kj_per_mol": -63, "delta_g_a_to_b_kj_per_mol": -63}
{"tautomer_a": "OC(=NCc1ccccc1)NCF", "tautomer_b": "O=C(NCF)NCc1ccccc1", "delta_h_a_to_b_kj_per_mol": -67, "delta_g_a_to_b_kj_per_mol": -68}
{"tautomer_a": "OCN=C(O)NCF", "tautomer_b": "O=C(NCO)NCF", "delta_h_a_to_b_kj_per_mol": -65, "delta_g_a_to_b_kj_per_mol": -65}
{"tautomer_a": "OCNC(O)=NCF", "tautomer_b": "O=C(NCO)NCF", "delta_h_a_to_b_kj_per_mol": -61, "delta_g_a_to_b_kj_per_mol": -62}
{"tautomer_a": "OCN=C(O)NCO", "tautomer_b": "O=C(NCO)NCO", "delta_h_a_to_b_kj_per_mol": -63, "delta_g_a_to_b_kj_per_mol": -63}
{"tautomer_a": "OC(=NCc1ccccc1)NC1CCC1", "tautomer_b": "O=C(NCc1ccccc1)NC1CCC1", "delta_h_a_to_b_kj_per_mol": -69, "delta_g_a_to_b_kj_per_mol": -70}
{"tautomer_a": "OC(=NC1CCC1)NCc1ccccc1", "tautomer_b": "O=C(NCc1ccccc1)NC1CCC1", "delta_h_a_to_b_kj_per_mol": -70, "delta_g_a_to_b_kj_per_mol": -71}
{"tautomer_a": "OB(O)NC(O)=NF", "tautomer_b": "O=C(NF)NB(O)O", "delta_h_a_to_b_kj_per_mol": -27, "delta_g_a_to_b_kj_per_mol": -27}
{"tautomer_a": "OB(O)N=C(O)NF", "tautomer_b": "O=C(NF)NB(O)O", "delta_h_a_to_b_kj_per_mol": -95, "delta_g_a_to_b_kj_per_mol": -94}
{"tautomer_a": "OC(=NOc1ccccc1)NF", "tautomer_b": "O=C(NF)NOc1ccccc1", "delta_h_a_to_b_kj_per_mol": -22, "delta_g_a_to_b_kj_per_mol": -22}
{"tautomer_a": "OC(=NF)NOc1ccccc1", "tautomer_b": "O=C(NF)NOc1ccccc1", "delta_h_a_to_b_kj_per_mol": -17, "delta_g_a_to_b_kj_per_mol": -19}
{"tautomer_a": "OC(=Nc1ccc(C(F)(F)F)cc1)NF", "tautomer_b": "O=C(NF)Nc1ccc(C(F)(F)F)cc1", "delta_h_a_to_b_kj_per_mol": -72, "delta_g_a_to_b_kj_per_mol": -70}
{"tautomer_a": "OC(=NF)Nc1ccc(C(F)(F)F)cc1", "tautomer_b": "O=C(NF)Nc1ccc(C(F)(F)F)cc1", "delta_h_a_to_b_kj_per_mol": -30, "delta_g_a_to_b_kj_per_mol": -30}
{"tautomer_a": "O=NC(O)Nc1ccc(Cl)cc1", "tautomer_b": "O=C(NO)Nc1ccc(Cl)cc1", "delta_h_a_to_b_kj_per_mol": -147, "delta_g_a_to_b_kj_per_mol": -145}
{"tautomer_a": "ONC(O)=Nc1ccc(Cl)cc1", "tautomer_b": "O=C(NO)Nc1ccc(Cl)cc1", "delta_h_a_to_b_kj_per_mol": -65, "delta_g_a_to_b_kj_per_mol": -65}
{"tautomer_a": "ON=C(O)Nc1ccc(Cl)cc1", "tautomer_b": "O=C(NO)Nc1ccc(Cl)cc1", "delta_h_a_to_b_kj_per_mol": -39, "delta_g_a_to_b_kj_per_mol": -35}